Computed bond lengths and angles (isolated molecules, atoms numbered as in the SMILES, hydrogens last)

**CN[C@@H](CO[C@]12CCCC[C@H]1OCOC2)c1c[nH]cc1[N+](=O)[O-]**

bond,length (Å)
C1-N2,1.457
N2-C3,1.458
C3-C4,1.519
C4-O5,1.418
O5-C6,1.430
C6-C7,1.521
C7-C8,1.538
C8-C9,1.535
C9-C10,1.522
C10-C11,1.530
C11-O12,1.426
O12-C13,1.395
C13-O14,1.397
O14-C15,1.414
C3-C16,1.501
C16:C17,1.372
C17:N18,1.375
N18:C19,1.354
C19:C20,1.376
C20-N21,1.430
N21=O22,1.228
N21-O23,1.225
C11-C6,1.542
C20:C16,1.426
C15-C6,1.535

angle,value (degrees)
C1-N2-C3,112.6
N2-C3-C4,108.9
N2-C3-C16,110.1
C4-C3-C16,109.4
C3-C4-O5,107.1
C4-O5-C6,115.9
O5-C6-C7,112.6
O5-C6-C11,104.4
O5-C6-C15,107.8
C7-C6-C11,109.0
C7-C6-C15,113.1
C11-C6-C15,109.6
C6-C7-C8,112.3
C7-C8-C9,112.8

**CN[C@@H](COC1CCCCCC1)N(C)c1ccnnc1**

bond,length (Å)
C1-N2,1.454
N2-C3,1.438
C3-C4,1.522
C4-O5,1.406
O5-C6,1.431
C6-C7,1.520
C7-C8,1.530
C8-C9,1.527
C9-C10,1.524
C10-C11,1.529
C11-C12,1.531
C3-N13,1.485
N13-C14,1.455
N13-C15,1.381
C15:C16,1.392
C16:C17,1.388
C17:N18,1.332
N18:N19,1.333
N19:C20,1.327
C12-C6,1.532
C20:C15,1.411

angle,value (degrees)
C1-N2-C3,114.0
N2-C3-C4,109.2
N2-C3-N13,116.6
C4-C3-N13,112.0
C3-C4-O5,107.4
C4-O5-C6,114.4
O5-C6-C7,105.7
O5-C6-C12,110.6
C7-C6-C12,115.1
C6-C7-C8,115.5
C7-C8-C9,113.1
C8-C9-C10,115.4
C9-C10-C11,115.7
C10-C11-C12,113.1

**CN[C@@](Cl)(OC)S[C@@]1(C)Oc2nc(N)ncc2[C@@]1(F)[N+](=O)[O-]**

bond,length (Å)
C1-N2,1.456
N2-C3,1.396
C3-Cl4,1.894
C3-O5,1.359
O5-C6,1.429
C3-S7,1.832
S7-C8,1.829
C8-C9,1.516
C8-O10,1.448
O10-C11,1.346
C11:N12,1.308
N12:C13,1.348
C13-N14,1.350
C13:N15,1.345
N15:C16,1.331
C16:C17,1.382
C17-C18,1.469
C18-F19,1.383
C18-N20,1.512
N20=O21,1.217
N20-O22,1.218
C18-C8,1.569
C17:C11,1.389

angle,value (degrees)
C1-N2-C3,118.7
N2-C3-Cl4,112.6
N2-C3-O5,106.7
N2-C3-S7,112.9
Cl4-C3-O5,109.4
Cl4-C3-S7,99.0
O5-C3-S7,116.3
C3-O5-C6,118.2
C3-S7-C8,105.2
S7-C8-C9,104.3
S7-C8-O10,109.1
S7-C8-C18,119.1
C9-C8-O10,108.3
C9-C8-C18,112.6